Vibrations of CNc1cc(NC(=O)[C@@H]2CSC[C@H]3CC[C@H]3C2)n(C)n1, C14H22N4OS (calculated, isolated molecules, harmonic):

Frequencies (harmonic, cm-1): 14, 22, 42, 56, 61, 87, 98, 123, 145, 166, 171, 174, 185, 206, 232, 260, 272, 304, 307, 312, 337, 375, 390, 406, 451, 495, 524, 539, 570, 643, 653, 664, 672, 715, 728, 746, 749, 770, 776, 796, 818, 857, 888, 898, 922, 945, 955, 963, 984, 998, 1022, 1030, 1053, 1084, 1089, 1096, 1130, 1146, 1150, 1162, 1166, 1171, 1179, 1194, 1201, 1212, 1230, 1244, 1254, 1267, 1280, 1283, 1295, 1300, 1323, 1333, 1356, 1377, 1391, 1394, 1409, 1440, 1456, 1475, 1478, 1483, 1485, 1491, 1501, 1502, 1507, 1510, 1521, 1526, 1576, 1609, 1632, 1753, 3014, 3023, 3025, 3037, 3044, 3056, 3063, 3066, 3070, 3077, 3084, 3088, 3098, 3103, 3113, 3128, 3137, 3145, 3169, 3304, 3611, 3647
Zero-point energy: 941 kJ/mol
Entropy at 298.15 K (vibrations below 60 cm^-1 counted as 60): 615.6 J/(mol K)
Rotational constants (GHz): 0.722, 0.125, 0.118